## Calculated tautomers (gas phase, 298.15 K, ±1.5 kJ/mol)

| tautomer A | tautomer B | ΔH (A to B) (kJ/mol) | ΔG (A to B) (kJ/mol) |
| --- | --- | --- | --- |
| NCN=C(O)OCN | NCNC(=O)OCN | -71 | -75 |